Computed forces (eV/Å, ±0.009) and positions (Å), a distorted molecule. Atoms in the order of the SMILES, hydrogens last

## N#C[C@](O)(C[N+](=O)[O-])C(N)=O

Energy above the relaxed shape: 4.175 eV

atom	Fx (eV/Å)	Fy (eV/Å)	Fz (eV/Å)	x (Å)	y (Å)	z (Å)
N1	-0.050	-0.007	0.086	-0.138	-1.061	-2.606
C2	0.136	0.021	-0.209	-0.039	-0.714	-1.508
C3	-2.414	-1.632	0.012	0.067	-0.271	-0.098
O4	-2.073	-0.861	0.319	-0.441	-1.244	0.773
C5	0.476	0.408	0.108	-0.603	1.091	0.069
N6	0.030	-0.134	-0.011	-2.043	1.064	-0.333
O7	-0.018	-0.087	0.007	-2.661	0.011	-0.180
O8	0.033	-0.020	0.032	-2.518	2.096	-0.752
C9	3.412	17.338	-9.924	1.399	-0.351	0.338
N10	3.383	-8.809	6.478	2.117	-1.030	0.955
O11	-3.537	-5.232	2.285	2.148	0.913	-0.232
H12	-0.161	-0.201	0.174	-1.395	-1.278	0.619
H13	0.078	-0.083	0.050	-0.114	1.848	-0.533
H14	0.026	0.021	-0.022	-0.591	1.372	1.120
H15	0.629	-1.381	1.021	1.546	-1.772	1.316
H16	0.049	0.655	-0.405	3.092	-0.966	1.183